Tautomers, computed (isolated molecules, 298.15 K, ±0.2 to 0.7 kcal/mol)

| tautomer A | tautomer B | ΔH (A to B) (kcal/mol) | ΔG (A to B) (kcal/mol) | B at equilibrium (%) |
| --- | --- | --- | --- | --- |
| C#CCCOC=CC=C(C)O | C#CCCOC=CCC(C)=O | -6.3 | -6.7 | >99 |
| C#CCCOC=CCC(=C)O | C#CCCOC=CCC(C)=O | -11.6 | -12.9 | >99 |
| OC=C1CCCC1O | O=CC1CCCC1O | -6.6 | -7.1 | >99 |
| FCC=S | FC=CS | -3.5 | -3.1 | >99 |
| CSC(N)=C(O)OCN | CSC(N)C(=O)OCN | -21.4 | -21.5 | >99 |
| CSC(=N)C(O)OCN | CSC(N)C(=O)OCN | -17.5 | -17.5 | >99 |
| OC(CS)=Nc1ccccc1 | O=C(CS)Nc1ccccc1 | -11.9 | -12.0 | >99 |
| OC(=CS)Nc1ccccc1 | O=C(CS)Nc1ccccc1 | -19.2 | -19.6 | >99 |
| OC(C=S)Nc1ccccc1 | O=C(CS)Nc1ccccc1 | -27.9 | -28.2 | >99 |
| O=C(O)CC(C=CO)C=C(O)O | O=CCC(CC(=O)O)CC(=O)O | -30.5 | -31.6 | >99 |
| O=C(O)CC(C=CO)CC(=O)O | O=CCC(CC(=O)O)CC(=O)O | -7.7 | -7.7 | >99 |
| OC=CC(C=C(O)O)C=C(O)O | O=CCC(CC(=O)O)CC(=O)O | -55.7 | -56.6 | >99 |
| O=CCC(C=C(O)O)CC(=O)O | O=CCC(CC(=O)O)CC(=O)O | -19.9 | -20.9 | >99 |
| CC=CC=CC(=O)OC | C=CC=CCC(=O)OC | 4.8 | 4.8 | <1 |
| C=CC=CC=C(O)OC | C=CC=CCC(=O)OC | -18.9 | -19.1 | >99 |
| CC(C)(C)c1cc(-c2ccncc2)[nH]n1 | CC(C)(C)c1cc(-c2ccncc2)n[nH]1 | -1.3 | -1.3 | 89 |
| CC(C)(C)C1=CC(=C2C=CNC=C2)N=N1 | CC(C)(C)c1cc(-c2ccncc2)n[nH]1 | -27.2 | -27.2 | >99 |
| C1=NC(=Cc2ccccc2)NC=C1C1CC1 | c1ccc(Cc2ncc(C3CC3)cn2)cc1 | -19.9 | -19.8 | >99 |
| N=C(O)c1ccc(C(F)(F)F)s1 | NC(=O)c1ccc(C(F)(F)F)s1 | -11.5 | -11.9 | >99 |
| O=Cc1no[nH]c1=O | O=Cc1nonc1O | -12.5 | -11.7 | >99 |